# Computed conformers (gas phase, atoms numbered as in the SMILES, hydrogens last, from a machine-learned potential, ±0.4 kJ/mol)

## C=CC/C=N/OC(=O)C[Si](C)(C)C

conformer: shape | energy above the lowest (kJ/mol)
1: C1-C2-C3-C4 115°; C2-C3-C4-N5 114°; C4-N5-O6-C7 -177°; N5-O6-C7-O8 5°; O6-C7-C9-Si10 96° | 0.00
2: C1-C2-C3-C4 -116°; C2-C3-C4-N5 -115°; C4-N5-O6-C7 -177°; N5-O6-C7-O8 -180°; O6-C7-C9-Si10 90° | 0.04
3: C1-C2-C3-C4 116°; C2-C3-C4-N5 117°; C4-N5-O6-C7 -178°; N5-O6-C7-O8 3°; O6-C7-C9-Si10 96° | 0.07
4: C1-C2-C3-C4 -118°; C2-C3-C4-N5 -118°; C4-N5-O6-C7 179°; N5-O6-C7-O8 2°; O6-C7-C9-Si10 93° | 0.26
5: C1-C2-C3-C4 116°; C2-C3-C4-N5 116°; C4-N5-O6-C7 -179°; N5-O6-C7-O8 -179°; O6-C7-C9-Si10 92° | 0.71

## C=CC/C=N/OC(=O)Cc1ccc(Cl)cc1

1: C1-C2-C3-C4 -19°; C2-C3-C4-N5 108°; C4-N5-O6-C7 159°; N5-O6-C7-O8 176°; O6-C7-C9-C10 -66° | 0.00
2: C1-C2-C3-C4 115°; C2-C3-C4-N5 113°; C4-N5-O6-C7 167°; N5-O6-C7-O8 178°; O6-C7-C9-C10 -72° | 2.23
3: C1-C2-C3-C4 115°; C2-C3-C4-N5 117°; C4-N5-O6-C7 175°; N5-O6-C7-O8 0°; O6-C7-C9-C10 95° | 3.99
4: C1-C2-C3-C4 -115°; C2-C3-C4-N5 -117°; C4-N5-O6-C7 179°; N5-O6-C7-O8 3°; O6-C7-C9-C10 87° | 3.99
5: C1-C2-C3-C4 111°; C2-C3-C4-N5 -119°; C4-N5-O6-C7 -163°; N5-O6-C7-O8 -179°; O6-C7-C9-C10 67° | 4.11